Calculated positions (Å), relaxed molecules. Atoms in no particular order

atom x y z
C1 -1.146 0.823 -1.580
H2 1.363 1.165 0.666
H3 1.350 -1.122 -0.173
C4 0.692 -0.058 2.246
C5 0.517 0.528 0.921
H6 -0.050 -0.894 -2.180
O7 -2.249 0.296 -1.057
O8 1.214 0.721 -1.951
H9 0.841 1.538 -2.312
C10 0.118 -0.033 -1.522
H11 -2.006 -0.523 -0.588
H12 -0.384 1.144 0.914
O13 -1.129 1.910 -2.096
H14 0.906 -1.083 4.258
C15 0.795 -0.624 3.307
C16 0.405 -0.577 -0.126
O17 -0.658 -1.479 0.174
H18 -0.579 -1.731 1.100

SMILES: C#CC[C@@H](O)[C@H](O)C(=O)O

---

atom x y z
N1 -1.562 0.231 -1.294
H2 1.097 -1.307 2.637
H3 -3.310 -2.073 -2.053
H4 -0.573 -0.184 1.249
C5 2.231 1.411 0.154
H6 -1.799 2.289 -1.084
C7 0.881 1.079 0.263
C8 -2.155 -0.867 -0.742
H9 -2.134 -2.958 -1.085
C10 -1.326 1.452 -0.577
C11 -2.293 -2.053 -1.663
H12 -1.597 -2.021 -2.499
H13 2.521 2.178 -0.550
H14 3.497 -0.725 2.462
O15 -2.567 -0.884 0.403
C16 1.422 -0.544 1.944
H17 4.210 1.029 0.858
H18 -1.231 0.175 -2.241
H19 -1.750 1.334 0.418
C20 3.166 0.764 0.945
C21 0.466 0.097 1.156
C22 2.767 -0.220 1.847
O23 0.040 1.797 -0.549

SMILES: CC(=O)NCOc1ccccc1